## Conformers (calculated, gas phase, atoms numbered as in the SMILES, hydrogens last, from a machine-learned potential, ±0.4 kJ/mol)

### COC(=O)COc1onc2cccnc12

| conformer | shape | relative energy (kJ/mol) |
| --- | --- | --- |
| 1 | C1-O2-C3-O4 -2°; O2-C3-C5-O6 -179°; C3-C5-O6-C7 72°; C5-O6-C7-O8 -179° | 0.00 |
| 2 | C1-O2-C3-O4 4°; O2-C3-C5-O6 0°; C3-C5-O6-C7 74°; C5-O6-C7-O8 176° | 2.20 |
| 3 | C1-O2-C3-O4 -3°; O2-C3-C5-O6 -9°; C3-C5-O6-C7 -68°; C5-O6-C7-O8 -4° | 10.31 |
| 4 | C1-O2-C3-O4 0°; O2-C3-C5-O6 180°; C3-C5-O6-C7 180°; C5-O6-C7-O8 180° | 10.46 |

### CC(C)c1ccc(C(F)F)[nH]1

| conformer | shape | relative energy (kJ/mol) |
| --- | --- | --- |
| 1 | C1-C2-C4-C5 -125°; C6-C7-C8-F9 120° | 0.00 |
| 2 | C1-C2-C4-C5 68°; C6-C7-C8-F9 119° | 1.77 |

### C=COCCC

| conformer | shape | relative energy (kJ/mol) |
| --- | --- | --- |
| 1 | C1-C2-O3-C4 -1°; C2-O3-C4-C5 -179°; O3-C4-C5-C6 63° | 0.00 |
| 2 | C1-C2-O3-C4 0°; C2-O3-C4-C5 180°; O3-C4-C5-C6 180° | 0.54 |
| 3 | C1-C2-O3-C4 -1°; C2-O3-C4-C5 -80°; O3-C4-C5-C6 -60° | 5.67 |
| 4 | C1-C2-O3-C4 0°; C2-O3-C4-C5 81°; O3-C4-C5-C6 178° | 5.95 |
| 5 | C1-C2-O3-C4 174°; C2-O3-C4-C5 178°; O3-C4-C5-C6 -63° | 9.38 |

16
C=COCCC conformer 1, 0.00 kJ/mol
C 2.1278 0.1527 -1.7360
C 1.1118 0.9739 -1.4633
O 0.2147 0.8756 -0.4575
C 0.3673 -0.2422 0.4060
C -0.7385 -0.1947 1.4343
C -2.1217 -0.3346 0.8165
H 2.7535 0.3795 -2.5838
H 2.3586 -0.7231 -1.1522
H 0.9081 1.8473 -2.0660
H 0.3103 -1.1624 -0.1847
H 1.3519 -0.1999 0.8796
H -0.5614 -0.9998 2.1500
H -0.6630 0.7439 1.9850
H -2.8963 -0.3037 1.5807
H -2.2134 -1.2815 0.2833
H -2.3095 0.4691 0.1080

16
C=COCCC conformer 2, 0.54 kJ/mol
C 0.0880 2.0331 -1.9105
C 0.7813 0.8987 -2.0259
O 0.8135 -0.1427 -1.1652
C 0.0107 -0.0129 -0.0024
C 0.1720 -1.2648 0.8259
C -0.6636 -1.1946 2.0957
H 0.1754 2.7676 -2.6944
H -0.5551 2.2544 -1.0743
H 1.4192 0.7047 -2.8763
H -1.0345 0.1286 -0.2957
H 0.3257 0.8712 0.5613
H 1.2271 -1.3904 1.0704
H -0.1224 -2.1244 0.2233
H -1.7216 -1.0739 1.8628
H -0.5546 -2.1018 2.6865
H -0.3613 -0.3527 2.7186

16
C=COCCC conformer 3, 5.67 kJ/mol
C 0.0114 2.3008 -0.5106
C 0.9835 1.4447 -0.8323
O 0.9032 0.1106 -1.0367
C -0.3772 -0.4949 -0.8819
C -0.7249 -0.7558 0.5724
C 0.2802 -1.6759 1.2492
H 0.2680 3.3430 -0.4104
H -1.0138 2.0124 -0.3445
H 2.0006 1.7802 -0.9778
H -1.1334 0.1214 -1.3727
H -0.3020 -1.4381 -1.4212
H -0.7882 0.1893 1.1115
H -1.7217 -1.2022 0.5959
H 0.0004 -1.8690 2.2834
H 1.2740 -1.2325 1.2437
H 0.3398 -2.6340 0.7319

16
C=COCCC conformer 4, 5.95 kJ/mol
C -1.5284 -1.1080 -1.4034
C -1.8852 -1.1454 -0.1180
O -1.1337 -0.8891 0.9762
C 0.2222 -0.5179 0.7600
C 0.3762 0.9457 0.3937
C 1.8440 1.3074 0.2157
H -2.2702 -1.3654 -2.1418
H -0.5449 -0.8314 -1.7469
H -2.8887 -1.4154 0.1783
H 0.6666 -1.1658 -0.0003
H 0.7232 -0.7176 1.7061
H -0.0702 1.5461 1.1871
H -0.1803 1.1594 -0.5182
H 2.2933 0.7382 -0.5985
H 1.9638 2.3647 -0.0114
H 2.4123 1.0943 1.1216

### C=C[C@@H](O/C=C/c1ccncc1)[Si](C)(C)C

| conformer | shape | relative energy (kJ/mol) |
| --- | --- | --- |
| 1 | C1-C2-C3-O4 -11°; C2-C3-O4-C5 -73°; C3-O4-C5-C6 173°; C5-C6-C7-C8 163°; C2-C3-Si13-C14 55° | 0.00 |
| 2 | C1-C2-C3-O4 136°; C2-C3-O4-C5 -67°; C3-O4-C5-C6 -175°; C5-C6-C7-C8 -168°; C2-C3-Si13-C14 -177° | 2.19 |
| 3 | C1-C2-C3-O4 137°; C2-C3-O4-C5 -66°; C3-O4-C5-C6 -170°; C5-C6-C7-C8 -162°; C2-C3-Si13-C14 -55° | 2.45 |
| 4 | C1-C2-C3-O4 -9°; C2-C3-O4-C5 -144°; C3-O4-C5-C6 -4°; C5-C6-C7-C8 -17°; C2-C3-Si13-C14 57° | 5.08 |
| 5 | C1-C2-C3-O4 -9°; C2-C3-O4-C5 -146°; C3-O4-C5-C6 -173°; C5-C6-C7-C8 -17°; C2-C3-Si13-C14 59° | 6.41 |

### C=C[C@@H](O/C=C\c1ccncc1)[Si](C)(C)C

| conformer | shape | relative energy (kJ/mol) |
| --- | --- | --- |
| 1 | C1-C2-C3-O4 -11°; C2-C3-O4-C5 -76°; C3-O4-C5-C6 177°; C5-C6-C7-C8 177°; C2-C3-Si13-C14 53° | 0.00 |
| 2 | C1-C2-C3-O4 -12°; C2-C3-O4-C5 -76°; C3-O4-C5-C6 171°; C5-C6-C7-C8 178°; C2-C3-Si13-C14 172° | 0.18 |
| 3 | C1-C2-C3-O4 136°; C2-C3-O4-C5 -68°; C3-O4-C5-C6 -180°; C5-C6-C7-C8 0°; C2-C3-Si13-C14 -178° | 2.86 |
| 4 | C1-C2-C3-O4 141°; C2-C3-O4-C5 -138°; C3-O4-C5-C6 -163°; C5-C6-C7-C8 174°; C2-C3-Si13-C14 -175° | 8.97 |

### O=C(OCF)OCCO

| conformer | shape | relative energy (kJ/mol) |
| --- | --- | --- |
| 1 | O1-C2-O3-C4 6°; C2-O3-C4-F5 83°; O1-C2-O6-C7 1°; C2-O6-C7-C8 -179°; O6-C7-C8-O9 -64° | 0.00 |
| 2 | O1-C2-O3-C4 -5°; C2-O3-C4-F5 -82°; O1-C2-O6-C7 -4°; C2-O6-C7-C8 72°; O6-C7-C8-O9 -95°; hydrogen bond O9-H···O1 1.96 Å | 1.36 |
| 3 | O1-C2-O3-C4 3°; C2-O3-C4-F5 83°; O1-C2-O6-C7 -5°; C2-O6-C7-C8 73°; O6-C7-C8-O9 -93°; hydrogen bond O9-H···O1 1.94 Å | 1.44 |
| 4 | O1-C2-O3-C4 -5°; C2-O3-C4-F5 -83°; O1-C2-O6-C7 1°; C2-O6-C7-C8 83°; O6-C7-C8-O9 179° | 7.08 |
| 5 | O1-C2-O3-C4 -4°; C2-O3-C4-F5 -83°; O1-C2-O6-C7 0°; C2-O6-C7-C8 -176°; O6-C7-C8-O9 72° | 7.60 |

16
O=C(OCF)OCCO conformer 1, 0.00 kJ/mol
O -0.7642 -0.1411 1.6950
C 0.1421 -0.2736 0.9235
O 1.3811 -0.7150 1.2248
C 1.5403 -1.1506 2.5452
F 1.0962 -2.4357 2.6513
O 0.1216 -0.0065 -0.3749
C -1.1368 0.5041 -0.8585
C -0.9535 0.7205 -2.3366
O 0.0186 1.7070 -2.6119
H 0.9665 -0.5336 3.2291
H 2.6070 -1.1360 2.7382
H -1.3596 1.4369 -0.3450
H -1.9214 -0.2217 -0.6510
H -1.8911 1.0772 -2.7579
H -0.7005 -0.2286 -2.8162
H 0.8536 1.3965 -2.2551

16
O=C(OCF)OCCO conformer 2, 1.36 kJ/mol
O -0.7301 0.9073 -0.2411
C -0.0407 0.4654 0.6423
O 0.5649 1.2021 1.5901
C 0.4337 2.5889 1.4338
F 1.3653 3.0309 0.5434
O 0.2466 -0.7999 0.8692
C -0.3975 -1.7685 0.0061
C 0.1424 -1.7796 -1.4135
O -0.5883 -0.9865 -2.3179
H 0.6485 3.0184 2.4056
H -0.5508 2.8433 1.0547
H -1.4707 -1.5851 0.0023
H -0.1847 -2.7094 0.5039
H 0.0803 -2.8002 -1.7890
H 1.2013 -1.5005 -1.3858
H -0.7203 -0.1268 -1.9040

16
O=C(OCF)OCCO conformer 3, 1.44 kJ/mol
O -0.9028 0.6431 0.3696
C -0.1694 0.4712 -0.5706
O -0.4601 0.7901 -1.8434
C -1.6937 1.4303 -2.0251
F -1.5508 2.7601 -1.7672
O 1.0338 -0.0642 -0.5529
C 1.5782 -0.3834 0.7505
C 0.9341 -1.5896 1.4087
O -0.1415 -1.2823 2.2627
H -2.4409 1.0280 -1.3486
H -1.9428 1.3030 -3.0722
H 2.6218 -0.5845 0.5297
H 1.4974 0.4912 1.3939
H 0.6458 -2.3012 0.6272
H 1.6875 -2.0715 2.0307
H -0.6965 -0.6402 1.8070

16
O=C(OCF)OCCO conformer 4, 7.08 kJ/mol
O -0.5580 -0.9450 0.8285
C -0.5714 -0.6627 -0.3373
O -0.7160 -1.5350 -1.3554
C -0.7435 -2.8806 -0.9728
F 0.5352 -3.3308 -0.8195
O -0.4669 0.5482 -0.8660
C -0.2910 1.6074 0.0911
C 1.1675 1.7182 0.4931
O 1.3368 2.7708 1.4239
H -1.2028 -3.4164 -1.7957
H -1.2640 -3.0052 -0.0287
H -0.9189 1.4202 0.9598
H -0.6194 2.5091 -0.4155
H 1.7702 1.9684 -0.3770
H 1.5160 0.7644 0.8923
H 1.0261 2.4690 2.2791